# Conformers (computed, isolated molecules, atoms numbered as in the SMILES, hydrogens last, ±0.1 kcal/mol)

## N#C[C@](O)(CS)[C@@H]1CO1

conformer,shape,relative energy (kcal/mol)
1,C2-C3-O4-H10 155°; C2-C3-C5-S6 -58°; C3-C5-S6-H13 68°; C2-C3-C7-C8 -84°; hydrogen bond O4-H···O9 2.07 Å,0.00
2,C2-C3-O4-H10 -168°; C2-C3-C5-S6 170°; C3-C5-S6-H13 65°; C2-C3-C7-C8 -91°,0.43
3,C2-C3-O4-H10 -73°; C2-C3-C5-S6 69°; C3-C5-S6-H13 -68°; C2-C3-C7-C8 31°,0.84
4,C2-C3-O4-H10 140°; C2-C3-C5-S6 -177°; C3-C5-S6-H13 -67°; C2-C3-C7-C8 -69°; hydrogen bond O4-H···O9 1.97 Å,1.10
5,C2-C3-O4-H10 155°; C2-C3-C5-S6 61°; C3-C5-S6-H13 56°; C2-C3-C7-C8 -84°; hydrogen bond O4-H···O9 2.09 Å,1.40

## N#C[C@](O)(CS)CCO

conformer,shape,relative energy (kcal/mol)
1,C2-C3-O4-H10 -72°; C2-C3-C5-S6 67°; C3-C5-S6-H13 -69°; C2-C3-C7-C8 -65°; C3-C7-C8-O9 -76°; hydrogen bond O9-H···O4 2.06 Å,0.00
2,C2-C3-O4-H10 80°; C2-C3-C5-S6 -178°; C3-C5-S6-H13 -60°; C2-C3-C7-C8 -53°; C3-C7-C8-O9 -59°; hydrogen bond O4-H···O9 1.89 Å,0.01
3,C2-C3-O4-H10 -74°; C2-C3-C5-S6 67°; C3-C5-S6-H13 -70°; C2-C3-C7-C8 48°; C3-C7-C8-O9 67°,0.92
4,C2-C3-O4-H10 81°; C2-C3-C5-S6 -176°; C3-C5-S6-H13 88°; C2-C3-C7-C8 -53°; C3-C7-C8-O9 -59°; hydrogen bond O4-H···O9 1.90 Å,1.82
5,C2-C3-O4-H10 -64°; C2-C3-C5-S6 67°; C3-C5-S6-H13 94°; C2-C3-C7-C8 -64°; C3-C7-C8-O9 -76°; hydrogen bond O9-H···O4 2.07 Å,1.85

## N#C[C@](O)(CS)OC(F)(F)F

conformer,shape,relative energy (kcal/mol)
1,C2-C3-O4-H12 -163°; C2-C3-C5-S6 171°; C3-C5-S6-H15 68°; C2-C3-O7-C8 -79°; C3-O7-C8-F9 163°,0.00
2,C2-C3-O4-H12 -162°; C2-C3-C5-S6 172°; C3-C5-S6-H15 67°; C2-C3-O7-C8 -46°; C3-O7-C8-F9 -156°,1.24
3,C2-C3-O4-H12 -77°; C2-C3-C5-S6 69°; C3-C5-S6-H15 -70°; C2-C3-O7-C8 -75°; C3-O7-C8-F9 -82°,2.36
4,C2-C3-O4-H12 53°; C2-C3-C5-S6 -57°; C3-C5-S6-H15 -68°; C2-C3-O7-C8 -45°; C3-O7-C8-F9 -159°,2.45
5,C2-C3-O4-H12 -163°; C2-C3-C5-S6 167°; C3-C5-S6-H15 73°; C2-C3-O7-C8 71°; C3-O7-C8-F9 80°,2.60

## N#C[C@](O)(CS)c1ccc([N+](=O)[O-])cc1

conformer,shape,relative energy (kcal/mol)
1,C2-C3-O4-H16 -73°; C2-C3-C5-S6 67°; C3-C5-S6-H19 -69°; C2-C3-C7-C8 38°; C9-C10-N11-O12 1°,0.00
2,C2-C3-O4-H16 62°; C2-C3-C5-S6 -61°; C3-C5-S6-H19 -72°; C2-C3-C7-C8 -164°; C9-C10-N11-O12 -179°,2.62
3,C2-C3-O4-H16 60°; C2-C3-C5-S6 178°; C3-C5-S6-H19 -68°; C2-C3-C7-C8 -147°; C9-C10-N11-O12 3°,2.81
4,C2-C3-O4-H16 57°; C2-C3-C5-S6 57°; C3-C5-S6-H19 61°; C2-C3-C7-C8 -157°; C9-C10-N11-O12 1°,2.87

## N#C[C@](O)(C[N+](=O)[O-])c1ccc(N)cc1

conformer,shape,relative energy (kcal/mol)
1,C2-C3-O4-H16 -68°; C2-C3-C5-N6 56°; C3-C5-N6-O7 -148°; C2-C3-C9-C10 39°; C11-C12-N13-H21 -25°; hydrogen bond O4-H···O8 1.98 Å,0.00
2,C2-C3-O4-H16 -169°; C2-C3-C5-N6 -173°; C3-C5-N6-O7 135°; C2-C3-C9-C10 -100°; C11-C12-N13-H21 158°; hydrogen bond O4-H···O8 2.01 Å,1.68
3,C2-C3-O4-H16 65°; C2-C3-C5-N6 -75°; C3-C5-N6-O7 58°; C2-C3-C9-C10 -162°; C11-C12-N13-H21 -26°,2.40
4,C2-C3-O4-H16 65°; C2-C3-C5-N6 -74°; C3-C5-N6-O7 -127°; C2-C3-C9-C10 -161°; C11-C12-N13-H21 25°,2.60
5,C2-C3-O4-H16 64°; C2-C3-C5-N6 68°; C3-C5-N6-O7 -60°; C2-C3-C9-C10 -162°; C11-C12-N13-H21 25°,2.90

## N#C[C@](O)(C[N+](=O)[O-])c1ccc([N+](=O)[O-])cc1

conformer,shape,relative energy (kcal/mol)
1,C2-C3-O4-H18 -68°; C2-C3-C5-N6 57°; C3-C5-N6-O7 -149°; C2-C3-C9-C10 -142°; C11-C12-N13-O14 -179°; hydrogen bond O4-H···O8 1.97 Å,0.00
2,C2-C3-O4-H18 -158°; C2-C3-C5-N6 -175°; C3-C5-N6-O7 130°; C2-C3-C9-C10 -132°; C11-C12-N13-O14 180°; hydrogen bond O4-H···O8 1.94 Å,1.43
3,C2-C3-O4-H18 55°; C2-C3-C5-N6 -75°; C3-C5-N6-O7 61°; C2-C3-C9-C10 -157°; C11-C12-N13-O14 -1°,2.84